Calculated conformers (isolated molecules, atoms numbered as in the SMILES, hydrogens last, machine-learned potential, ±0.1 kcal/mol):

C[C@@]1(Cl)[C@H](C(=O)Nc2cc[nH]c2/C=N/O)[C@@H](NO)C[C@@H]1S:

| conformer | shape | energy above the lowest (kcal/mol) |
| --- | --- | --- |
| 1 | C2-C4-C5-O6 26°; C4-C5-N7-C8 -171°; C5-N7-C8-C9 138°; N11-C12-C13-N14 3°; C13-N14-O15-H31 180° | 0.00 |
| 2 | C2-C4-C5-O6 -12°; C4-C5-N7-C8 175°; C5-N7-C8-C9 7°; N11-C12-C13-N14 -177°; C13-N14-O15-H31 178°; hydrogen bond N7-H···N14 1.99 Å | 0.93 |
| 3 | C2-C4-C5-O6 27°; C4-C5-N7-C8 -173°; C5-N7-C8-C9 140°; N11-C12-C13-N14 3°; C13-N14-O15-H31 180° | 1.66 |
| 4 | C2-C4-C5-O6 26°; C4-C5-N7-C8 -177°; C5-N7-C8-C9 -5°; N11-C12-C13-N14 1°; C13-N14-O15-H31 179°; hydrogen bond N7-H···O18 1.91 Å | 2.57 |
| 5 | C2-C4-C5-O6 144°; C4-C5-N7-C8 -179°; C5-N7-C8-C9 0°; N11-C12-C13-N14 0°; C13-N14-O15-H31 179°; hydrogen bond O18-H···O6 2.09 Å | 2.94 |

C[C@@]1(Cl)[C@H](C(=O)Nc2cc[nH]c2/C=N\O)[C@@H](NO)C[C@@H]1S:

| conformer | shape | energy above the lowest (kcal/mol) |
| --- | --- | --- |
| 1 | C2-C4-C5-O6 22°; C4-C5-N7-C8 -177°; C5-N7-C8-C9 -6°; N11-C12-C13-N14 0°; C13-N14-O15-H31 -180°; hydrogen bond N11-H···O15 2.07 Å | 0.00 |
| 2 | C2-C4-C5-O6 20°; C4-C5-N7-C8 -178°; C5-N7-C8-C9 -10°; N11-C12-C13-N14 -2°; C13-N14-O15-H31 180°; hydrogen bond N11-H···O15 2.07 Å | 1.30 |
| 3 | C2-C4-C5-O6 25°; C4-C5-N7-C8 -177°; C5-N7-C8-C9 -2°; N11-C12-C13-N14 1°; C13-N14-O15-H31 -180°; hydrogen bond N11-H···O15 2.06 Å | 1.65 |
| 4 | C2-C4-C5-O6 114°; C4-C5-N7-C8 178°; C5-N7-C8-C9 9°; N11-C12-C13-N14 1°; C13-N14-O15-H31 -180°; hydrogen bond N11-H···O15 2.06 Å | 2.79 |
| 5 | C2-C4-C5-O6 72°; C4-C5-N7-C8 179°; C5-N7-C8-C9 -17°; N11-C12-C13-N14 -3°; C13-N14-O15-H31 180°; hydrogen bond N11-H···O15 2.06 Å | 3.70 |

C[C@@]1(Cl)C[C@@H](CN)C[C@@H](N)[C@H]1F:

| conformer | shape | energy above the lowest (kcal/mol) |
| --- | --- | --- |
| 1 | C4-C5-C6-N7 -61°; C5-C6-N7-H21 175°; C8-C9-N10-H26 70°; C1 on C2 equatorial; Cl3 on C2 axial; C6 on C5 equatorial; N10 on C9 equatorial; F12 on C11 axial | 0.00 |
| 2 | C4-C5-C6-N7 -61°; C5-C6-N7-H21 176°; C8-C9-N10-H26 -59°; C1 on C2 equatorial; Cl3 on C2 axial; C6 on C5 equatorial; N10 on C9 equatorial; F12 on C11 axial | 0.10 |
| 3 | C4-C5-C6-N7 62°; C5-C6-N7-H21 -167°; C8-C9-N10-H26 70°; C1 on C2 equatorial; Cl3 on C2 axial; C6 on C5 equatorial; N10 on C9 equatorial; F12 on C11 axial | 0.34 |
| 4 | C4-C5-C6-N7 63°; C5-C6-N7-H21 -60°; C8-C9-N10-H26 69°; C1 on C2 equatorial; Cl3 on C2 axial; C6 on C5 equatorial; N10 on C9 equatorial; F12 on C11 axial | 0.90 |
| 5 | C4-C5-C6-N7 -174°; C5-C6-N7-H21 70°; C8-C9-N10-H26 -172°; C1 on C2 equatorial; Cl3 on C2 axial; C6 on C5 equatorial; N10 on C9 equatorial; F12 on C11 axial | 2.61 |

C[C@@]1(Cl)C[C@@H](CN)C[C@H](N)[C@@H]1F:

| conformer | shape | energy above the lowest (kcal/mol) |
| --- | --- | --- |
| 1 | C4-C5-C6-N7 -60°; C5-C6-N7-H21 176°; C8-C9-N10-H26 -67°; C1 on C2 equatorial; Cl3 on C2 axial; C6 on C5 equatorial; N10 on C9 axial; F12 on C11 equatorial | 0.00 |
| 2 | C4-C5-C6-N7 -63°; C5-C6-N7-H21 62°; C8-C9-N10-H26 177°; C1 on C2 equatorial; Cl3 on C2 axial; C6 on C5 equatorial; N10 on C9 axial; F12 on C11 equatorial | 0.56 |
| 3 | C4-C5-C6-N7 -176°; C5-C6-N7-H21 66°; C8-C9-N10-H26 179°; C1 on C2 equatorial; Cl3 on C2 axial; C6 on C5 equatorial; N10 on C9 axial; F12 on C11 equatorial | 0.60 |
| 4 | C4-C5-C6-N7 -63°; C5-C6-N7-H21 75°; C8-C9-N10-H26 -64°; C1 on C2 equatorial; Cl3 on C2 axial; C6 on C5 equatorial; N10 on C9 axial; F12 on C11 equatorial | 0.85 |
| 5 | C4-C5-C6-N7 -176°; C5-C6-N7-H21 65°; C8-C9-N10-H26 -165°; C1 on C2 equatorial; Cl3 on C2 axial; C6 on C5 equatorial; N10 on C9 axial; F12 on C11 equatorial | 2.04 |

C[C@@]1(Cl)C[C@H](CN)C[C@@H](N)[C@@H]1F:

| conformer | shape | energy above the lowest (kcal/mol) |
| --- | --- | --- |
| 1 | C4-C5-C6-N7 166°; C5-C6-N7-H21 -71°; C8-C9-N10-H26 -61°; C1 on C2 equatorial; Cl3 on C2 axial; C6 on C5 axial; N10 on C9 equatorial; F12 on C11 equatorial | 0.00 |
| 2 | C4-C5-C6-N7 50°; C5-C6-N7-H21 51°; C8-C9-N10-H26 60°; C1 on C2 equatorial; Cl3 on C2 axial; C6 on C5 axial; N10 on C9 equatorial; F12 on C11 equatorial | 0.61 |
| 3 | C4-C5-C6-N7 59°; C5-C6-N7-H21 -166°; C8-C9-N10-H26 179°; C1 on C2 equatorial; Cl3 on C2 axial; C6 on C5 axial; N10 on C9 equatorial; F12 on C11 equatorial | 0.62 |
| 4 | C4-C5-C6-N7 163°; C5-C6-N7-H21 -170°; C8-C9-N10-H26 59°; C1 on C2 equatorial; Cl3 on C2 axial; C6 on C5 axial; N10 on C9 equatorial; F12 on C11 equatorial | 1.16 |
| 5 | C4-C5-C6-N7 49°; C5-C6-N7-H21 160°; C8-C9-N10-H26 -68°; C1 on C2 equatorial; Cl3 on C2 axial; C6 on C5 axial; N10 on C9 equatorial; F12 on C11 equatorial | 2.80 |

C[C@@]1(Cl)C[C@@H](Nc2cccc(NC(=O)CS)c2)C[C@@H](CN)O1:

| conformer | shape | energy above the lowest (kcal/mol) |
| --- | --- | --- |
| 1 | C4-C5-N6-C7 -155°; C5-N6-C7-C8 167°; C10-C11-N12-C13 172°; C11-N12-C13-O14 1°; N12-C13-C15-S16 -14°; C1 on C2 equatorial; Cl3 on C2 axial; N6 on C5 equatorial; C20 on C19 equatorial | 0.00 |
| 2 | C4-C5-N6-C7 -173°; C5-N6-C7-C8 26°; C10-C11-N12-C13 -178°; C11-N12-C13-O14 -1°; N12-C13-C15-S16 16°; C1 on C2 equatorial; Cl3 on C2 axial; N6 on C5 equatorial; C20 on C19 equatorial | 1.24 |
| 3 | C4-C5-N6-C7 -156°; C5-N6-C7-C8 168°; C10-C11-N12-C13 165°; C11-N12-C13-O14 6°; N12-C13-C15-S16 89°; C1 on C2 equatorial; Cl3 on C2 axial; N6 on C5 equatorial; C20 on C19 equatorial | 2.44 |
| 4 | C4-C5-N6-C7 -86°; C5-N6-C7-C8 -168°; C10-C11-N12-C13 -7°; C11-N12-C13-O14 4°; N12-C13-C15-S16 95°; C1 on C2 equatorial; Cl3 on C2 axial; N6 on C5 equatorial; C20 on C19 equatorial | 3.24 |
| 5 | C4-C5-N6-C7 47°; C5-N6-C7-C8 27°; C10-C11-N12-C13 -180°; C11-N12-C13-O14 0°; N12-C13-C15-S16 17°; C1 on C2 equatorial; Cl3 on C2 axial; N6 on C5 equatorial; C20 on C19 equatorial | 3.90 |